# Reaction energies, computed (isolated molecules, 298.15 K, from a machine-learned potential, ±0.03 eV)

reaction: reaction enthalpy (eV)
- CN(C)c1ccnc(C(N)=O)c1 + water (O) = CN(C)c1ccnc(C(=O)O)c1 + ammonia (N): 0.119
- CN(C)c1ccnc(C(N)=O)c1 + nitric acid (O[N+](=O)[O-]) = CN(C)c1ccnc(C(N)=O)c1[N+](=O)[O-] + water (O): -0.726
- CN(C)c1ccnc(C(N)=O)c1 + chlorine (ClCl) = CN(CCl)c1ccnc(C(N)=O)c1 + hydrogen chloride (Cl): -1.381
- CN(C)c1ccnc(C(N)=O)c1 + methane (C) = Cc1cc(N(C)C)ccn1 + formamide (NC=O): 0.532